# Proton affinities (calculated, gas phase, 298.15 K, from a machine-learned potential, ±0.5 kcal/mol)

## CCCC=CCN(C)C

| ion formed | atom | proton affinity (kcal/mol) |
| --- | --- | --- |
| CCCC=CC[NH+](C)C | N | 231.7 |

## CCCC=CCOC

| ion formed | atom | proton affinity (kcal/mol) |
| --- | --- | --- |
| CCCC=CC[OH+]C | O | 199.1 |

## CCCC=CCOOC

| ion formed | atom | proton affinity (kcal/mol) |
| --- | --- | --- |
| CCCC=CC[OH+]OC | O | 190.9 |
| CCCC=CCO[OH+]C | O | 189.6 |

## CCCC=CCS

| ion formed | atom | proton affinity (kcal/mol) |
| --- | --- | --- |
| CCCC=CC[SH2+] | S | 192.7 |

## CN(C)CC=CCBr

| ion formed | atom | proton affinity (kcal/mol) |
| --- | --- | --- |
| C[NH+](C)CC=CCBr | N | 231.2 |

## CN(C)CC=CCC#N

| ion formed | atom | proton affinity (kcal/mol) |
| --- | --- | --- |
| C[NH+](C)CC=CCC#N | N | 226.6 |
| CN(C)CC=CCC#[NH+] | N | 195.6 |